## Reaction enthalpies from bond strengths, calculated (isolated molecules, 298.15 K, bond dissociation enthalpies in kcal/mol, ±0.5 kcal/mol)

C=C(C)CC=CCCl + CCl (chloromethane) → CCC=CCCl + C=C(C)Cl: ΔH -1.3 kcal/mol
  broken: C-C in C=C(C)CC=CCCl 84.0, C-Cl in CCl (chloromethane) 83.6
  formed: C-C in CCC=CCCl 74.9, C-Cl in C=C(C)Cl 94.0